# Calculated effects of one substituent (isolated molecules, 298.15 K, ±1.9 kJ/mol)

## Bond dissociation enthalpy

| substituent | molecule | product | bond dissociation enthalpy (kJ/mol) |
| --- | --- | --- | --- |
| 4-pyridyl | OC(O)(Cc1ccccc1)c1ccncc1 | O[C](O)c1ccncc1 + [CH2]c1ccccc1 | 280 |
| cyano | N#CC(O)(O)Cc1ccccc1 | N#C[C](O)O + [CH2]c1ccccc1 | 301 |
| dimethylphosphino | CP(C)C(O)(O)Cc1ccccc1 | CP(C)[C](O)O + [CH2]c1ccccc1 | 306 |
| isopropyl | CC(C)C(O)(O)Cc1ccccc1 | CC(C)[C](O)O + [CH2]c1ccccc1 | 323 |
| methoxymethyl | COCC(O)(O)Cc1ccccc1 | COC[C](O)O + [CH2]c1ccccc1 | 323 |
| methoxy | COC(O)(O)Cc1ccccc1 | CO[C](O)O + [CH2]c1ccccc1 | 330 |
| H | OC(O)Cc1ccccc1 | O[CH]O + [CH2]c1ccccc1 | 335 |

| substituent | molecule | product | bond dissociation enthalpy (kJ/mol) |
| --- | --- | --- | --- |
| allyl | C=CCC(CN)CCC | C=CCC(C[NH])CCC + [H] | 414 |
| methyl | CCCC(C)CN | CCCC(C)C[NH] + [H] | 414 |
| H | CCCCCN | CCCCC[NH] + [H] | 416 |
| carbamoyl | CCCC(CN)C(N)=O | CCCC(C[NH])C(N)=O + [H] | 418 |
| hydroxy | CCCC(O)CN | CCCC(O)C[NH] + [H] | 420 |
| hydroxymethyl | CCCC(CN)CO | CCCC(C[NH])CO + [H] | 420 |
| methylthio | CCCC(CN)SC | CCCC(C[NH])SC + [H] | 420 |
| 4-(trifluoromethyl)phenyl | CCCC(CN)c1ccc(C(F)(F)F)cc1 | CCCC(C[NH])c1ccc(C(F)(F)F)cc1 + [H] | 422 |

## Deprotonation enthalpy

| substituent | molecule | product | deprotonation enthalpy (kJ/mol) |
| --- | --- | --- | --- |
| carboxy | O=C(O)CC(=O)CO | O=C(O)[CH-]C(=O)CO | 1354 |
| cyano | N#CCC(=O)CO | N#C[CH-]C(=O)CO | 1372 |
| carbamoyl | NC(=O)CC(=O)CO | NC(=O)[CH-]C(=O)CO | 1393 |
| trifluoromethyl | O=C(CO)CC(F)(F)F | O=C([CH-]C(F)(F)F)CO | 1422 |
| 2-furyl | O=C(CO)Cc1ccco1 | O=C([CH-]c1ccco1)CO | 1439 |
| bromo | O=C(CO)CBr | O=C([CH-]Br)CO | 1450 |
| acetoxy | CC(=O)OCC(=O)CO | CC(=O)O[CH-]C(=O)CO | 1471 |
| methoxymethyl | COCCC(=O)CO | COC[CH-]C(=O)CO | 1471 |